## Conformers (calculated, isolated molecules, atoms numbered as in the SMILES, hydrogens last, ±0.1 kcal/mol)

### C[C@@H]1CO[C@@H](Cc2cn[nH]n2)[C@H]2CC[C@@H](C(F)F)C[C@@H]21

conformer: shape | relative energy (kcal/mol)
- 1: O4-C5-C6-C7 -60°; C5-C6-C7-C8 37°; C14-C15-C16-F17 -173° | 0.00
- 2: O4-C5-C6-C7 -56°; C5-C6-C7-C8 93°; C14-C15-C16-F17 -57° | 0.08
- 3: O4-C5-C6-C7 -157°; C5-C6-C7-C8 60°; C14-C15-C16-F17 62° | 0.64
- 4: O4-C5-C6-C7 59°; C5-C6-C7-C8 -70°; C14-C15-C16-F17 -175° | 1.22

### C[C@@H]1CO[C@@H](Cc2cn[nH]n2)[C@H]2CC[C@@H](C(F)F)C[C@H]21

- 1: O4-C5-C6-C7 -179°; C5-C6-C7-C8 80°; C14-C15-C16-F17 -58° | 0.00
- 2: O4-C5-C6-C7 -70°; C5-C6-C7-C8 64°; C14-C15-C16-F17 -174° | 0.45
- 3: O4-C5-C6-C7 -178°; C5-C6-C7-C8 -120°; C14-C15-C16-F17 -62° | 0.45
- 4: O4-C5-C6-C7 177°; C5-C6-C7-C8 -123°; C14-C15-C16-F17 -174° | 0.52
- 5: O4-C5-C6-C7 -68°; C5-C6-C7-C8 63°; C14-C15-C16-F17 -60° | 0.80

### C[C@@H]1CO[C@H](Nc2ncnc(S(=O)(=O)CN)n2)C1

- 1: O4-C5-N6-C7 64°; C5-N6-C7-N8 -168°; N10-C11-S12-O13 57°; C11-S12-C15-N16 -66°; S12-C15-N16-H30 72° | 0.00
- 2: O4-C5-N6-C7 165°; C5-N6-C7-N8 6°; N10-C11-S12-O13 116°; C11-S12-C15-N16 -70°; S12-C15-N16-H30 -53° | 1.47
- 3: O4-C5-N6-C7 171°; C5-N6-C7-N8 -174°; N10-C11-S12-O13 -115°; C11-S12-C15-N16 179°; S12-C15-N16-H30 -60° | 1.54
- 4: O4-C5-N6-C7 163°; C5-N6-C7-N8 6°; N10-C11-S12-O13 64°; C11-S12-C15-N16 -70°; S12-C15-N16-H30 67° | 2.33
- 5: O4-C5-N6-C7 80°; C5-N6-C7-N8 -172°; N10-C11-S12-O13 53°; C11-S12-C15-N16 -178°; S12-C15-N16-H30 -61° | 2.45

### C[C@@H]1CO[C@@H](OC(F)(F)F)C1

- 1: O4-C5-O6-C7 -88°; C5-O6-C7-F8 56° | 0.00
- 2: O4-C5-O6-C7 -78°; C5-O6-C7-F8 64° | 0.02
- 3: O4-C5-O6-C7 -78°; C5-O6-C7-F8 -175° | 0.58
- 4: O4-C5-O6-C7 -138°; C5-O6-C7-F8 -57° | 0.78
- 5: O4-C5-O6-C7 69°; C5-O6-C7-F8 -171° | 3.25